## Isomers, computed (gas phase, 298.15 K, ±1.4 kJ/mol)

### C6H6N2S

isomer: ΔH relative to the lowest isomer listed (kJ/mol)
- c1ncc2c(n1)SCC2: 0.0
- c1ncc2c(n1)CCS2: 3.1
- c1cnc2c(n1)CCS2: 14.6
- c1cc2c(nn1)CCS2: 89.1
- c1cc2c(nn1)SCC2: 95.7
- c1nncc2c1CCS2: 98.2
- C=Cc1cc(S)cnn1: 158.8
- C#Cc1cnsc1NC: 194.5

### C3H9N3S

- CN(C)NC(N)=S: 0.0
- NN[C@@H]1CSCN1: 49.8

### C2H4ClNO2

- O=C(O)NCCl: 0.0
- N[C@@H](Cl)C(=O)O: 33.1

### C8H10O

- O=C/C=C/C=C/C1CC1: 0.0
- CC#C[C@@H](C=O)/C=C/C: 43.0
- C#CC/C=C/[C@@H](O)C=C: 104.5
- C=CC=C=CC[C@@H]1CO1: 133.7
- O=CC1=C[C@@H]1C1CCC1: 154.4

### C10H17NO2

- CC(=O)N[C@H]1CC[C@H](C(C)=O)CC1: 0.0
- CC(=O)N[C@H]1CC[C@@H](C(C)=O)CC1: 2.1

### C14H16N4O4

- COC(=O)c1cc(C(=O)[C@@]2(O)C[C@@H](C)CN2)cc2nn[nH]c12: 0.0
- COC(=O)c1cc(C(=O)[C@@]2(O)C[C@H](C)CN2)cc2nn[nH]c12: 1.8

### C5H7NO2S

- O=[N+]([O-])C1=CCC[C@@H]1S: 0.0
- O=[N+]([O-])[C@@H]1C[C@H]1/C=C\S: 87.9
- O=[N+]([O-])/C=C(\S)C1CC1: 88.5

### C12H23NOSSi

- C[Si](C)(C)[C@@H]1[C@H](O)S[C@@]23CCC[C@@H]2NC[C@@H]13: 0.0
- C[Si](C)(C)[C@@H]1[C@@H](O)S[C@]23CCC[C@H]2NC[C@@H]13: 48.8
- C[Si](C)(C)[C@@H]1[C@H](O)S[C@@]23CCC[C@@H]2NC[C@H]13: 63.4
- C[Si](C)(C)[C@@H]1[C@H](O)S[C@]23CCC[C@@H]2NC[C@@H]13: 198.3